# Reaction thermochemistry, computed (isolated molecules, 298.15 K, from a machine-learned potential, ±0.6 kcal/mol)

reaction	type	ΔH (kcal/mol)
COC=CCS(C)(=O)=O + O -> COC(O)CCS(C)(=O)=O	addition of water to the C=C bond	-15.9
COC=CCS(C)(=O)=O + Cl -> COCC(Cl)CS(C)(=O)=O	addition of hydrogen chloride to the C=C bond	-8.9
COC=CC[N+](=O)[O-] + 3 [H][H] -> COC=CCN + 2 O	reduction of the nitro group with hydrogen	-102.8
COC=CC[N+](=O)[O-] + Cl -> COC(Cl)CC[N+](=O)[O-]	addition of hydrogen chloride to the C=C bond	-16.1